Calculated bond strengths (isolated molecules, 298.15 K, some bonds left out, from a machine-learned potential, ±2 kJ/mol)

Fc1ccc(C(=CCCl)C2CC2)cc1

bond: radicals formed | bond dissociation enthalpy (kJ/mol)
- C-F: fluorine atom, [F] + ClCC=C(c1cc[c]cc1)C1CC1 | 530
- C-C: Fc1cc[c]cc1 + ClCC=[C]C1CC1 | 471
- C-C: [CH]=C(c1ccc(F)cc1)C1CC1 + [CH2]Cl | 417
- C-Cl: [CH2]C=C(c1ccc(F)cc1)C1CC1 + chlorine atom, [Cl] | 277
- C-C: Fc1ccc([C]=CCCl)cc1 + [CH]1CC1 | 432
- C-H: Fc1[c]cc(C(=CCCl)C2CC2)cc1 + hydrogen atom, [H] | 482
- C-H: Fc1c[c]c(C(=CCCl)C2CC2)cc1 + hydrogen atom, [H] | 471
- C-H: Fc1ccc(C(=[C]CCl)C2CC2)cc1 + hydrogen atom, [H] | 459
- C-H: Fc1ccc(C(=C[CH]Cl)C2CC2)cc1 + hydrogen atom, [H] | 340
- C-H: Fc1ccc(C(=CCCl)[C]2CC2)cc1 + hydrogen atom, [H] | 395
- C-H: Fc1ccc(C(=CCCl)C2[CH]C2)cc1 + hydrogen atom, [H] | 453

CCCOC(=O)C(N)C#N

- C-C: methyl radical, [CH3] + [CH2]COC(=O)C(N)C#N | 381
- C-C: ethyl radical, [CH2]C + [CH2]OC(=O)C(N)C#N | 380
- C-O: CCC[O] + N#CC(N)[C]=O | 426
- C-C: CCCO[C]=O + N#C[CH]N | 307
- C-N: CCCOC(=O)[CH]C#N + amino radical, [NH2] | 316
- C-C: CCCOC(=O)[CH]N + [C]#N | 403
- C-H: [CH2]CCOC(=O)C(N)C#N + hydrogen atom, [H] | 427
- C-H: C[CH]COC(=O)C(N)C#N + hydrogen atom, [H] | 415
- C-H: CC[CH]OC(=O)C(N)C#N + hydrogen atom, [H] | 415
- C-H: CCCOC(=O)[C](N)C#N + hydrogen atom, [H] | 310
- N-H: CCCOC(=O)C([NH])C#N + hydrogen atom, [H] | 431

CC(=O)OBCCO

- C-C: methyl radical, [CH3] + O=[C]OBCCO | 386
- C-O: acetyl radical, C[C]=O + [O]BCCO | 363
- B-O: CC([O])=O + [BH]CCO | 570
- C-B: [BH]OC(C)=O + [CH2]CO | 442
- C-C: [CH2]BOC(C)=O + [CH2]O | 337
- C-O: [CH2]CBOC(C)=O + hydroxyl radical, [OH] | 390
- C-H: [CH2]C(=O)OBCCO + hydrogen atom, [H] | 410
- B-H: CC(=O)O[B]CCO + hydrogen atom, [H] | 445
- C-H: CC(=O)OB[CH]CO + hydrogen atom, [H] | 393
- C-H: CC(=O)OBC[CH]O + hydrogen atom, [H] | 373
- O-H: CC(=O)OBCC[O] + hydrogen atom, [H] | 445

CCc1cccc(OCCl)c1

- C-C: methyl radical, [CH3] + [CH2]c1cccc(OCCl)c1 | 325
- C-C: ethyl radical, [CH2]C + ClCOc1c[c]ccc1 | 429
- C-O: CCc1c[c]ccc1 + [O]CCl | 419
- C-O: CCc1cccc([O])c1 + [CH2]Cl | 274
- C-Cl: [CH2]Oc1cccc(CC)c1 + chlorine atom, [Cl] | 346
- C-H: [CH2]Cc1cccc(OCCl)c1 + hydrogen atom, [H] | 426
- C-H: C[CH]c1cccc(OCCl)c1 + hydrogen atom, [H] | 365
- C-H: CCc1[c]ccc(OCCl)c1 + hydrogen atom, [H] | 475
- C-H: CCc1c[c]cc(OCCl)c1 + hydrogen atom, [H] | 471
- C-H: CCc1cc[c]c(OCCl)c1 + hydrogen atom, [H] | 474
- C-H: CCc1cccc(O[CH]Cl)c1 + hydrogen atom, [H] | 405
- C-H: CCc1[c]c(OCCl)ccc1 + hydrogen atom, [H] | 471